**Enthalpies of isomers (computed, isolated molecules, 298.15 K, ±1.2 kJ/mol)**

C10H17NS:

| isomer | relative enthalpy (kJ/mol) |
| --- | --- |
| C1C[C@H]2CCN[C@]23CCS[C@@H]3C1 | 0 |
| C1C[C@H]2CCN[C@]23CCS[C@H]3C1 | 8 |
| C1C[C@H]2CCN[C@@]23CCS[C@H]3C1 | 14 |
| C1C[C@H]2CCN[C@@]23CCS[C@@H]3C1 | 108 |

C14H20FN3O4S:

| isomer | relative enthalpy (kJ/mol) |
| --- | --- |
| CC(C)N(O)c1nsc(OC[C@H]2C[C@H]3[C@H](C=O)C[C@@]3(F)CO2)n1 | 0 |
| CC(C)N(O)c1nsc(OC[C@H]2C[C@H]3[C@@H](C=O)C[C@@]3(F)CO2)n1 | 2 |
| CC(C)N(O)c1nsc(OC[C@H]2C[C@H]3[C@H](C=O)C[C@]3(F)CO2)n1 | 30 |
| CC(C)N(O)c1nsc(OC[C@H]2C[C@H]3[C@@H](C=O)C[C@]3(F)CO2)n1 | 42 |